# Reaction enthalpies from bond strengths, calculated (gas phase, 298.15 K, bond dissociation enthalpies in kJ/mol, from a machine-learned potential, ±2 kJ/mol)

Oc1ccncc1S + N -> Nc1cnccc1O + S: ΔH 11.5 kJ/mol
  broken: C-S in Oc1ccncc1S 382.0, N-H in N 448.6
  formed: C-N in Nc1cnccc1O 438.6, S-H in S 380.5

CC(C)CC(=O)SCOc1ccccc1 + Br -> BrCOc1ccccc1 + CC(C)CC(=O)S: ΔH 17.2 kJ/mol
  broken: C-S in CC(C)CC(=O)SCOc1ccccc1 309.3, Br-H in Br 364.7
  formed: C-Br in BrCOc1ccccc1 286.0, S-H in CC(C)CC(=O)S 370.8